Bonds broken and formed, calculated (isolated molecules, 298.15 K, bond dissociation enthalpies in kJ/mol, machine-learned potential, ±1.8 kJ/mol)

OC(S)C1CC1 + hydrogen sulfide, S → mercaptocyclopropane, SC1CC1 + OCS; broken C-C in OC(S)C1CC1 392.0, S-H in hydrogen sulfide, S 380.5; formed C-S in mercaptocyclopropane, SC1CC1 349.3, C-H in OCS 388.5; ΔH 772.5 - 737.8 = 34.7 kJ/mol

OC(S)C1CO1 + hydrogen chloride, Cl → OC(S)Cl + ethylene oxide, C1CO1; broken C-C in OC(S)C1CO1 379.1, Cl-H in hydrogen chloride, Cl 431.1; formed C-Cl in OC(S)Cl 325.9, C-H in ethylene oxide, C1CO1 434.8; ΔH 810.2 - 760.7 = 49.5 kJ/mol

OC(S)CCl + chloromethane, CCl → CC(Cl)C(O)S + hydrogen chloride, Cl; broken C-H in OC(S)CCl 411.0, C-Cl in chloromethane, CCl 349.7; formed C-C in CC(Cl)C(O)S 375.0, H-Cl in hydrogen chloride, Cl 431.1; ΔH 760.7 - 806.1 = -45.4 kJ/mol

OC(S)Cl + hydrogen chloride, Cl → chlorine, ClCl + OCS; broken Cl-C in OC(S)Cl 325.9, Cl-H in hydrogen chloride, Cl 431.1; formed Cl-Cl in chlorine, ClCl 242.0, C-H in OCS 388.5; ΔH 757.0 - 630.5 = 126.5 kJ/mol

OC(S)S + methane, C → CSC(O)S + hydrogen, [H][H]; broken S-H in OC(S)S 356.3, C-H in methane, C 438.0; formed S-C in CSC(O)S 303.7, H-H in hydrogen, [H][H] 435.4; ΔH 794.3 - 739.1 = 55.2 kJ/mol

OC(S)c1ccco1 + hydrogen peroxide, OO → 2-hydroxyfuran, Oc1ccco1 + OC(O)S; broken C-C in OC(S)c1ccco1 433.5, O-O in hydrogen peroxide, OO 209.5; formed C-O in 2-hydroxyfuran, Oc1ccco1 493.6, C-O in OC(O)S 395.5; ΔH 643.0 - 889.1 = -246.1 kJ/mol